## Electron affinities of radicals (calculated, gas phase, 298.15 K, machine-learned potential, ±0.6 kcal/mol)

radical: anion; electron affinity (kcal/mol)
- [C]#CCC(O)C(=O)NCOC: [C-]#CCC(O)C(=O)NCOC; 84.3
- C#CC[C](O)C(=O)NCOC: C#CC[C-](O)C(=O)NCOC; 32.1
- C#CCC([O])C(=O)NCOC: C#CCC([O-])C(=O)NCOC; 68.4
- C#CCC(O)C(=O)[N]COC: C#CCC(O)C(=O)[N-]COC; 81.0
- [C]#CCNC(=O)C(CC)C1CC1: [C-]#CCNC(=O)C(CC)C1CC1; 78.0
- C#CC[N]C(=O)C(CC)C1CC1: C#CC[N-]C(=O)C(CC)C1CC1; 70.2
- C#CCNC(=O)[C](CC)C1CC1: C#CCNC(=O)[C-](CC)C1CC1; 34.6
- [C]#CCNC(=O)C(CCc1ccccc1)C(N)=O: [C-]#CCNC(=O)C(CCc1ccccc1)C(N)=O; 84.0
- C#CC[N]C(=O)C(CCc1ccccc1)C(N)=O: C#CC[N-]C(=O)C(CCc1ccccc1)C(N)=O; 83.0
- C#CCNC(=O)[C](CCc1ccccc1)C(N)=O: C#CCNC(=O)[C-](CCc1ccccc1)C(N)=O; 62.2
- C#CCNC(=O)C(CCc1ccccc1)C([NH])=O: C#CCNC(=O)C(CCc1ccccc1)C([NH-])=O; 86.0
- [C]#CCNC(=O)C(CN)CC(C)(C)C: [C-]#CCNC(=O)C(CN)CC(C)(C)C; 80.0
- C#CC[N]C(=O)C(CN)CC(C)(C)C: C#CC[N-]C(=O)C(CN)CC(C)(C)C; 74.1
- C#CCNC(=O)[C](CN)CC(C)(C)C: C#CCNC(=O)[C-](CN)CC(C)(C)C; 37.4
- [C]#CCNC(=O)CCC#N: [C-]#CCNC(=O)CCC#N; 83.0
- C#CC[N]C(=O)CCC#N: C#CC[N-]C(=O)CCC#N; 79.7
- C#CCNC(=O)[CH]CC#N: C#CCNC(=O)[CH-]CC#N; 50.9
- C#CCNC(=O)C[CH]C#N: C#CCNC(=O)C[CH-]C#N; 45.7
- C=C[C](C)C(=O)NCCc1ccccc1: C=C[C-](C)C(=O)NCCc1ccccc1; 37.0
- C=CC(C)C(=O)[N]CCc1ccccc1: C=CC(C)C(=O)[N-]CCc1ccccc1; 68.6
- C=C[C](CC#N)C(=O)NCNC(C)=O: C=C[C-](CC#N)C(=O)NCNC(C)=O; 55.5
- C=CC([CH]C#N)C(=O)NCNC(C)=O: C=CC([CH-]C#N)C(=O)NCNC(C)=O; 55.6
- C=CC(CC#N)C(=O)[N]CNC(C)=O: C=CC(CC#N)C(=O)[N-]CNC(C)=O; 85.7
- C=CC(CC#N)C(=O)NC[N]C(C)=O: C=CC(CC#N)C(=O)NC[N-]C(C)=O; 78.6
- [CH2]C(=O)NCNC(=O)C(C=C)CC#N: C=CC(CC#N)C(=O)NCNC([CH2-])=O; 52.0
- C=C[C](CC(N)=O)C(=O)NCCN: C=C[C-](CC(N)=O)C(=O)NCCN; 43.8
- C=CC([CH]C(N)=O)C(=O)NCCN: C=CC([CH-]C(N)=O)C(=O)NCCN; 53.6
- C=CC(CC([NH])=O)C(=O)NCCN: C=CC(CC([NH-])=O)C(=O)NCCN; 82.6
- C=CC(CC(N)=O)C(=O)[N]CCN: C=CC(CC(N)=O)C(=O)[N-]CCN; 80.7
- C=C[C](CCN)C(=O)NCCc1ccccc1: C=C[C-](CCN)C(=O)NCCc1ccccc1; 40.3
- C=CC(CCN)C(=O)[N]CCc1ccccc1: C=CC(CCN)C(=O)[N-]CCc1ccccc1; 71.9
- C=C[C](CCc1ccccc1)C(=O)NCC#N: C=C[C-](CCc1ccccc1)C(=O)NCC#N; 48.2
- C=CC(CCc1ccccc1)C(=O)[N]CC#N: C=CC(CCc1ccccc1)C(=O)[N-]CC#N; 83.3
- C=CC(CCc1ccccc1)C(=O)N[CH]C#N: C=CC(CCc1ccccc1)C(=O)N[CH-]C#N; 42.9
- C=C[C](CCc1ccccc1)C(=O)NCCl: C=C[C-](CCc1ccccc1)C(=O)NCCl; 47.3
- C=CC(CCc1ccccc1)C(=O)[N]CCl: C=CC(CCc1ccccc1)C(=O)[N-]CCl; 82.9
- C=C[C](CS(C)(=O)=O)C(=O)NCC(C)=O: C=C[C-](CS(C)(=O)=O)C(=O)NCC(C)=O; 55.6
- C=CC([CH]S(C)(=O)=O)C(=O)NCC(C)=O: C=CC([CH-]S(C)(=O)=O)C(=O)NCC(C)=O; 61.3
- [CH2]S(=O)(=O)CC(C=C)C(=O)NCC(C)=O: C=CC(CS([CH2-])(=O)=O)C(=O)NCC(C)=O; 65.1
- C=CC(CS(C)(=O)=O)C(=O)[N]CC(C)=O: C=CC(CS(C)(=O)=O)C(=O)[N-]CC(C)=O; 84.6
- [CH2]C(=O)CNC(=O)C(C=C)CS(C)(=O)=O: C=CC(CS(C)(=O)=O)C(=O)NCC([CH2-])=O; 59.9